Bond dissociation enthalpies, calculated (isolated molecules, 298.15 K, ±2 kJ/mol):

**Fc1ccc(C2CC=CCC2)cc1**

bond,radicals formed,bond dissociation enthalpy (kJ/mol)
C-F,[F] + [c]1ccc(C2CC=CCC2)cc1,530
C-C,Fc1cc[c]cc1 + [CH]1CC=CCC1,430
C-H,Fc1[c]cc(C2CC=CCC2)cc1 + [H],481
C-H,Fc1c[c]c(C2CC=CCC2)cc1 + [H],470
C-H,Fc1ccc([C]2CC=CCC2)cc1 + [H],369
C-H,Fc1ccc(C2[CH]C=CCC2)cc1 + [H],351
C-H,Fc1ccc(C2C[C]=CCC2)cc1 + [H],457
C-H,Fc1ccc(C2CC=[C]CC2)cc1 + [H],459
C-H,Fc1ccc(C2C[CH]C=CC2)cc1 + [H],351
C-H,Fc1ccc(C2[CH]CC=CC2)cc1 + [H],413

**O=C1OCC(OC(F)(F)F)C1c1ccc(Cl)cc1**

bond,radicals formed,bond dissociation enthalpy (kJ/mol)
C-O,O=C1OC[CH]C1c1ccc(Cl)cc1 + [O]C(F)(F)F,405
C-O,[O]C1COC(=O)C1c1ccc(Cl)cc1 + F[C](F)F,435
C-F,O=C1OCC(O[C](F)F)C1c1ccc(Cl)cc1 + [F],536
C-C,O=C1[CH]C(OC(F)(F)F)CO1 + Clc1cc[c]cc1,418
C-Cl,O=C1OCC(OC(F)(F)F)C1c1cc[c]cc1 + [Cl],406
C-H,O=C1O[CH]C(OC(F)(F)F)C1c1ccc(Cl)cc1 + [H],408
C-H,O=C1OC[C](OC(F)(F)F)C1c1ccc(Cl)cc1 + [H],417
C-H,O=C1OCC(OC(F)(F)F)[C]1c1ccc(Cl)cc1 + [H],345
C-H,O=C1OCC(OC(F)(F)F)C1c1[c]cc(Cl)cc1 + [H],472
C-H,O=C1OCC(OC(F)(F)F)C1c1c[c]c(Cl)cc1 + [H],480

**COCC(B(O)O)c1ccccc1**

bond,radicals formed,bond dissociation enthalpy (kJ/mol)
C-O,[CH3] + [O]CC(B(O)O)c1ccccc1,352
C-O,C[O] + [CH2]C(B(O)O)c1ccccc1,362
C-C,[CH2]OC + OB(O)[CH]c1ccccc1,304
C-B,COC[CH]c1ccccc1 + O[B]O,390
B-O,COCC([B]O)c1ccccc1 + [OH],634
C-C,COC[CH]B(O)O + [c]1ccccc1,399
C-H,[CH2]OCC(B(O)O)c1ccccc1 + [H],407
C-H,CO[CH]C(B(O)O)c1ccccc1 + [H],399
C-H,COC[C](B(O)O)c1ccccc1 + [H],360
O-H,COCC(B([O])O)c1ccccc1 + [H],484
C-H,COCC(B(O)O)c1[c]cccc1 + [H],470
C-H,COCC(B(O)O)c1c[c]ccc1 + [H],471
C-H,COCC(B(O)O)c1cc[c]cc1 + [H],472